Deprotonation enthalpies of COCOC(=O)C(N)O, calculated (isolated molecules, 298.15 K, machine-learned potential, ±0.5 kcal/mol):

ion formed: atom, deprotonation enthalpy (kcal/mol)
COCOC(=O)C(N)[O-]: O, 360.9
COCOC(=O)[C-](N)O: C, 368.5
COCOC(=O)C([NH-])O: N, 372.1